**Geometry (computed, isolated molecules, Å, at the energy minimum)**

16
C5H7ClO2S
H -1.7128 -1.6514 2.1549
H 0.8906 -1.0650 -1.5174
S -0.0261 -1.7888 0.5338
C 0.2686 0.7424 -0.5908
C -1.5584 -1.1457 1.2054
H -2.3785 -1.3706 0.5249
H -1.4528 -0.0741 1.3652
H -0.8660 -0.8705 -1.5027
C 0.0466 -0.6968 -0.9326
C 1.6326 1.2319 -0.2324
O -1.5994 2.3669 -0.7459
H 1.6152 2.2480 0.1469
O 1.0506 -1.3433 1.4524
C -0.7218 1.6087 -0.6792
H 2.0920 0.5684 0.4914
Cl 2.7197 1.2398 -1.6738

Structure: C[S@](=O)CC(=C=O)CCl

18
C5H8O3S2
H -1.2077 1.2511 2.0038
H -0.6206 2.0454 0.5318
H -0.6831 -2.2062 -1.6308
S -1.1184 0.1329 -1.3703
S 1.1332 1.1106 1.9105
C 2.1011 1.2730 0.4140
H -1.7995 -1.5356 -2.8416
O 1.2569 -0.3052 2.3558
H -2.4003 -1.8903 -1.1969
C -0.4819 -1.3113 0.7786
C -1.5463 -1.5617 -1.7851
H 1.7547 0.5733 -0.3441
O -0.3747 -2.4423 0.9921
C -0.5289 1.1564 1.1572
O 0.1363 0.4344 -2.0942
H 2.0182 2.2981 0.0551
C -0.7663 -0.0837 0.3610
H 3.1274 1.0610 0.7032

Structure: C[S@](=O)CC(=C=O)[S@](C)=O

18
C5H8O3S2
S 0.0634 1.3150 0.7700
C 0.3442 0.3205 -0.7277
O 3.1483 -1.5220 0.4325
C -1.3723 -2.0315 0.8202
C 0.8476 -1.0285 -0.3372
O -0.9534 -2.3056 -1.7384
H -1.1001 2.7774 -0.7154
H 0.6676 3.1045 -0.6736
C -0.2164 2.8668 -0.0849
O 1.3957 1.4066 1.4155
H -0.5857 0.2040 -1.2894
S -0.1999 -2.4578 -0.4744
H -1.8312 -1.0733 0.5853
H -2.1260 -2.8156 0.8197
H -0.8539 -1.9930 1.7759
C 2.0806 -1.2614 0.0801
H 1.0671 0.8675 -1.3335
H -0.3757 3.6266 0.6754

Structure: C[S@@](=O)C(=C=O)C[S@](C)=O